**Proton affinities (calculated, gas phase, 298.15 K, machine-learned potential, ±1.7 kJ/mol)**

BrC1CS1:

ion formed,atom,proton affinity (kJ/mol)
BrC1C[SH+]1,S,783

CCNCCN:

ion formed,atom,proton affinity (kJ/mol)
CC[NH2+]CCN,N,981
CCNCC[NH3+],N,955